**Conformers (computed, gas phase, atoms numbered as in the SMILES, hydrogens last, ±0.1 kcal/mol)**

**COCNC(=S)NS(C)(=O)=O**

conformer	shape	relative energy (kcal/mol)
1	C1-O2-C3-N4 72°; O2-C3-N4-C5 -106°; C3-N4-C5-S6 -3°; N4-C5-N7-S8 28°; C5-N7-S8-C9 66°; hydrogen bond N4-H···O11 1.97 Å	0.00
2	C1-O2-C3-N4 171°; O2-C3-N4-C5 -84°; C3-N4-C5-S6 -15°; N4-C5-N7-S8 -39°; C5-N7-S8-C9 -56°; hydrogen bond N4-H···O10 1.98 Å	0.75
3	C1-O2-C3-N4 -70°; O2-C3-N4-C5 -90°; C3-N4-C5-S6 -11°; N4-C5-N7-S8 -43°; C5-N7-S8-C9 -59°; hydrogen bond N4-H···O11 1.99 Å	1.05
4	C1-O2-C3-N4 73°; O2-C3-N4-C5 -153°; C3-N4-C5-S6 0°; N4-C5-N7-S8 -33°; C5-N7-S8-C9 -64°; hydrogen bond N4-H···O10 2.00 Å	1.25
5	C1-O2-C3-N4 174°; O2-C3-N4-C5 169°; C3-N4-C5-S6 -1°; N4-C5-N7-S8 27°; C5-N7-S8-C9 64°; hydrogen bond N4-H···O11 2.01 Å	1.95

**C=Cc1nc(Br)cs1**

conformer	shape	relative energy (kcal/mol)
1	C1-C2-C3-N4 180°	0.00
2	C1-C2-C3-N4 0°	0.14

**COC(=O)[C@H]1C(=O)OC[C@H]1CN**

conformer	shape	relative energy (kcal/mol)
1	C1-O2-C3-O4 -2°; O2-C3-C5-C6 -32°; C9-C10-C11-N12 -178°; C10-C11-N12-H22 -76°	0.00
2	C1-O2-C3-O4 1°; O2-C3-C5-C6 141°; C9-C10-C11-N12 -177°; C10-C11-N12-H22 -73°	0.55
3	C1-O2-C3-O4 -1°; O2-C3-C5-C6 -35°; C9-C10-C11-N12 -180°; C10-C11-N12-H22 57°	0.67
4	C1-O2-C3-O4 -2°; O2-C3-C5-C6 -40°; C9-C10-C11-N12 -59°; C10-C11-N12-H22 173°	0.89